Computed electron affinities of radicals (isolated molecules, 298.15 K, ±0.5 kcal/mol):

radical: anion, electron affinity (kcal/mol)
- c1cnc2c(c1)[N]C2: c1cnc2c(c1)[N-]C2, 42.4